Conformers, computed (isolated molecules, atoms numbered as in the SMILES, hydrogens last, from a machine-learned potential, ±0.4 kJ/mol):

N#C/C=C/C=C/c1ccco1:

conformer: shape | ΔE (kJ/mol)
1: C3-C4-C5-C6 -179°; C5-C6-C7-C8 -180° | 0.00
2: C3-C4-C5-C6 180°; C5-C6-C7-C8 0° | 5.81
3: C3-C4-C5-C6 -25°; C5-C6-C7-C8 178° | 14.09
4: C3-C4-C5-C6 -26°; C5-C6-C7-C8 -9° | 20.04

N#C/C=C/C=C\c1ccco1:

1: C3-C4-C5-C6 -180°; C5-C6-C7-C8 180° | 0.00
2: C3-C4-C5-C6 171°; C5-C6-C7-C8 -25° | 6.41
3: C3-C4-C5-C6 180°; C5-C6-C7-C8 -1° | 7.83
4: C3-C4-C5-C6 -37°; C5-C6-C7-C8 177° | 22.02
5: C3-C4-C5-C6 41°; C5-C6-C7-C8 10° | 24.56

N#C/C=C\C=C/c1ccco1:

1: C3-C4-C5-C6 -180°; C5-C6-C7-C8 -179° | 0.00
2: C3-C4-C5-C6 -172°; C5-C6-C7-C8 25° | 6.87
3: C3-C4-C5-C6 -50°; C5-C6-C7-C8 171° | 23.91
4: C3-C4-C5-C6 -54°; C5-C6-C7-C8 -9° | 28.36

C/C(O)=C\c1ccc(C(F)(F)F)cc1:

1: C1-C2-O3-H18 -178°; C2-C4-C5-C6 -142°; C7-C8-C9-F10 45° | 0.00
2: C1-C2-O3-H18 4°; C2-C4-C5-C6 -141°; C7-C8-C9-F10 -139° | 5.74